Conformers (computed, gas phase, atoms numbered as in the SMILES, hydrogens last, from a machine-learned potential, ±0.4 kJ/mol)

**COCc1cnno1**

conformer: shape | energy above the lowest (kJ/mol)
1: C1-O2-C3-C4 180°; O2-C3-C4-C5 0° | 0.0
2: C1-O2-C3-C4 -79°; O2-C3-C4-C5 -17° | 1.5

14
COCc1cnno1 conformer 1, 0.0 kJ/mol
C -0.657 -0.217 -2.321
O 0.063 0.125 -1.156
C -0.587 -0.335 -0.003
C 0.237 0.056 1.168
C 1.411 0.719 1.285
N 1.687 0.787 2.633
N 0.794 0.230 3.304
O -0.200 -0.275 2.378
H -0.756 -1.302 -2.416
H -0.098 0.168 -3.167
H -1.655 0.230 -2.311
H -0.705 -1.425 -0.022
H -1.588 0.104 0.091
H 2.054 1.136 0.537

14
COCc1cnno1 conformer 2, 1.5 kJ/mol
C -0.602 -1.129 1.567
O -0.687 -1.411 0.182
C 0.444 -0.975 -0.523
C 0.401 0.498 -0.776
C -0.601 1.408 -0.728
N -0.051 2.620 -1.083
N 1.168 2.502 -1.333
O 1.522 1.112 -1.142
H -0.515 -0.057 1.755
H -1.517 -1.499 2.019
H 0.256 -1.639 2.012
H 1.370 -1.223 0.005
H 0.449 -1.501 -1.477
H -1.637 1.294 -0.477

**COCc1nc(C(=O)n2cnnn2)c2ccnnc2n1**

1: C1-O2-C3-C4 70°; O2-C3-C4-N5 22°; N5-C6-C7-O8 132°; C6-C7-N9-C10 165° | 0.0
2: C1-O2-C3-C4 177°; O2-C3-C4-N5 -49°; N5-C6-C7-O8 -153°; C6-C7-N9-C10 6° | 0.2
3: C1-O2-C3-C4 74°; O2-C3-C4-N5 71°; N5-C6-C7-O8 -130°; C6-C7-N9-C10 -167° | 2.6
4: C1-O2-C3-C4 91°; O2-C3-C4-N5 -20°; N5-C6-C7-O8 -156°; C6-C7-N9-C10 13° | 2.8